Computed electron affinities of radicals (isolated molecules, 298.15 K, ±0.019 eV)

radical,anion,electron affinity (eV)
[C-]#[N+]CCC[O],[C-]#[N+]CCC[O-],2.380
[C-]#[N+]CC[NH],[C-]#[N+]CC[NH-],1.365
[C-]#[N+]C[N]C(C)=O,[C-]#[N+]C[N-]C(C)=O,3.404
[C-]#[N+]CNC([CH2])=O,[C-]#[N+]CNC([CH2-])=O,2.066
[C-]#[N+]COC([CH2])=O,[C-]#[N+]COC([CH2-])=O,2.346